Computed conformers (gas phase, atoms numbered as in the SMILES, hydrogens last, ±0.004 eV):

Nc1cc(Cl)sc1NC(=O)[C@H]1CCCS1

{"conformer": "1", "shape": "H16-N1-C2-C3 -13°; S6-C7-N8-C9 134°; C7-N8-C9-O10 -1°; N8-C9-C11-C12 -116°; hydrogen bond N1-H···O10 1.99 Å", "energy_above_the_lowest_ev": 0.000}
{"conformer": "2", "shape": "H16-N1-C2-C3 -50°; S6-C7-N8-C9 -1°; C7-N8-C9-O10 0°; N8-C9-C11-C12 -116°", "energy_above_the_lowest_ev": 0.051}
{"conformer": "3", "shape": "H16-N1-C2-C3 67°; S6-C7-N8-C9 -1°; C7-N8-C9-O10 -1°; N8-C9-C11-C12 -99°", "energy_above_the_lowest_ev": 0.087}

O=C(OCBr)[C@H](O)Cl

{"conformer": "1", "shape": "O1-C2-O3-C4 1°; C2-O3-C4-Br5 -85°; O1-C2-C6-O7 21°; C2-C6-O7-H12 -31°; hydrogen bond O7-H···O1 2.19 Å", "energy_above_the_lowest_ev": 0.000}
{"conformer": "2", "shape": "O1-C2-O3-C4 6°; C2-O3-C4-Br5 83°; O1-C2-C6-O7 22°; C2-C6-O7-H12 -33°", "energy_above_the_lowest_ev": 0.005}
{"conformer": "3", "shape": "O1-C2-O3-C4 2°; C2-O3-C4-Br5 86°; O1-C2-C6-O7 -139°; C2-C6-O7-H12 -47°", "energy_above_the_lowest_ev": 0.078}
{"conformer": "4", "shape": "O1-C2-O3-C4 3°; C2-O3-C4-Br5 -178°; O1-C2-C6-O7 23°; C2-C6-O7-H12 -32°; hydrogen bond O7-H···O1 2.20 Å", "energy_above_the_lowest_ev": 0.085}
{"conformer": "5", "shape": "O1-C2-O3-C4 -2°; C2-O3-C4-Br5 176°; O1-C2-C6-O7 -144°; C2-C6-O7-H12 -47°", "energy_above_the_lowest_ev": 0.152}